# Heats of reaction, computed (isolated molecules, 298.15 K, ±2 to 5 kJ/mol)

{"reaction": "CN(C)CC=Cc1cccc(C2CC2)c1 + water, O ⇌ CN(C)CCC(O)c1cccc(C2CC2)c1", "delta_h_kj_per_mol": -39.9}
{"reaction": "CN(C)CC=Cc1cccc(C2CC2)c1 + hydrogen bromide, Br ⇌ CN(C)CCC(Br)c1cccc(C2CC2)c1", "delta_h_kj_per_mol": -67.2}
{"reaction": "CN(C)CC=Cc1cccc(C2CC2)c1 + bromine, BrBr ⇌ CN(C)CC(Br)C(Br)c1cccc(C2CC2)c1", "delta_h_kj_per_mol": -105.3}
{"reaction": "CN(C)CC=Cc1cccc(C2CC2)c1 + 1,3-butadiene, C=CC=C ⇌ CN(C)CC1CC=CCC1c1cccc(C2CC2)c1", "delta_h_kj_per_mol": -156.2}
{"reaction": "CC(C)(C)CC(=O)C(O)C1CO1 ⇌ CC(C)(C)CC(=O)C=C1CO1 + water, O", "delta_h_kj_per_mol": 64.4}
{"reaction": "CC(C)(C)CC(=O)C(O)C1CO1 + water, O ⇌ CC(C)(C)CC(=O)C(O)C(O)CO", "delta_h_kj_per_mol": -107.2}
{"reaction": "CC(C)(C)CC(=O)C(O)C1CO1 + chlorine, ClCl ⇌ CC(C)(C)C(Cl)C(=O)C(O)C1CO1 + hydrogen chloride, Cl", "delta_h_kj_per_mol": -112.5}
{"reaction": "CC(C)(C)CC(=O)C(O)C1CO1 + hydrogen cyanide, C#N ⇌ CC(C)(C)CC(O)(C#N)C(O)C1CO1", "delta_h_kj_per_mol": -39.4}
{"reaction": "CSc1oc(Br)cc1C(N)=O + chlorine, ClCl ⇌ CSc1oc(Br)c(Cl)c1C(N)=O + hydrogen chloride, Cl", "delta_h_kj_per_mol": -102.0}
{"reaction": "CSc1oc(Br)cc1C(N)=O + methane, C ⇌ CSc1oc(Br)cc1C + formamide, NC=O", "delta_h_kj_per_mol": 35.6}
{"reaction": "CSc1oc(Br)cc1C(N)=O + hydrogen chloride, Cl ⇌ CSc1oc(Cl)cc1C(N)=O + hydrogen bromide, Br", "delta_h_kj_per_mol": 3.1}
{"reaction": "CSc1oc(Br)cc1C(N)=O + hydrogen peroxide, OO ⇌ CS(=O)c1oc(Br)cc1C(N)=O + water, O", "delta_h_kj_per_mol": -202.4}
{"reaction": "C=C(C=CCC#N)c1ccc(N)cc1 + water, O ⇌ C=C(CC(O)CC#N)c1ccc(N)cc1", "delta_h_kj_per_mol": -45.8}
{"reaction": "C=C(C=CCC#N)c1ccc(N)cc1 + 1,3-butadiene, C=CC=C ⇌ N#CCC=CC1(c2ccc(N)cc2)CC=CCC1", "delta_h_kj_per_mol": -141.4}
{"reaction": "C=C(C=CCC#N)c1ccc(N)cc1 + hydrogen chloride, Cl ⇌ CC(Cl)(C=CCC#N)c1ccc(N)cc1", "delta_h_kj_per_mol": -45.6}
{"reaction": "C=C(C=CCC#N)c1ccc(N)cc1 + nitric acid, O[N+](=O)[O-] ⇌ C=C(C=CCC#N)c1ccc(N)c([N+](=O)[O-])c1 + water, O", "delta_h_kj_per_mol": -136.2}
{"reaction": "CS(=O)(=O)CC(=N)O + methane, C ⇌ CC(=N)O + dimethyl sulfone, CS(C)(=O)=O", "delta_h_kj_per_mol": 4.0}
{"reaction": "CS(=O)(=O)CC(=N)O + chlorine, ClCl ⇌ CS(=O)(=O)C(Cl)C(=N)O + hydrogen chloride, Cl", "delta_h_kj_per_mol": -87.6}
{"reaction": "CS(=O)(=O)CC(=N)O + methane, C ⇌ CCS(C)(=O)=O + N=CO", "delta_h_kj_per_mol": 26.4}
{"reaction": "CS(=O)(=O)CC(=N)O + hydrogen, [H][H] ⇌ CS(=O)(=O)CC(N)O", "delta_h_kj_per_mol": -62.8}
{"reaction": "N=C(Cc1ccc(Cl)cc1)Oc1ccccc1 + nitric acid, O[N+](=O)[O-] ⇌ N=C(Cc1ccc(Cl)c([N+](=O)[O-])c1)Oc1ccccc1 + water, O", "delta_h_kj_per_mol": -92.8}
{"reaction": "N=C(Cc1ccc(Cl)cc1)Oc1ccccc1 + methane, C ⇌ CC(=N)Oc1ccccc1 + Cc1ccc(Cl)cc1", "delta_h_kj_per_mol": 9.1}
{"reaction": "N=C(Cc1ccc(Cl)cc1)Oc1ccccc1 + chlorine, ClCl ⇌ N=C(Oc1ccccc1)C(Cl)c1ccc(Cl)cc1 + hydrogen chloride, Cl", "delta_h_kj_per_mol": -109.5}
{"reaction": "N=C(Cc1ccc(Cl)cc1)Oc1ccccc1 + chlorine, ClCl ⇌ N=C(Cc1ccc(Cl)cc1Cl)Oc1ccccc1 + hydrogen chloride, Cl", "delta_h_kj_per_mol": -118.7}
{"reaction": "Oc1cnc(F)cn1 + chlorine, ClCl ⇌ Oc1ncc(F)nc1Cl + hydrogen chloride, Cl", "delta_h_kj_per_mol": -116.5}
{"reaction": "Oc1cnc(F)cn1 + nitric acid, O[N+](=O)[O-] ⇌ O=[N+]([O-])c1nc(O)cnc1F + water, O", "delta_h_kj_per_mol": -86.5}
{"reaction": "Oc1cnc(F)cn1 + chlorine, ClCl ⇌ Oc1cnc(F)c(Cl)n1 + hydrogen chloride, Cl", "delta_h_kj_per_mol": -115.5}
{"reaction": "Oc1cnc(F)cn1 + nitric acid, O[N+](=O)[O-] ⇌ O=[N+]([O-])c1nc(F)cnc1O + water, O", "delta_h_kj_per_mol": -105.6}
{"reaction": "CSc1ccc(C(=O)N(C2Cc3nnsc32)C(F)(F)F)cc1 + methane, C ⇌ CSc1ccc(C)cc1 + O=CN(C1Cc2nnsc21)C(F)(F)F", "delta_h_kj_per_mol": 26.6}
{"reaction": "CSc1ccc(C(=O)N(C2Cc3nnsc32)C(F)(F)F)cc1 + nitric acid, O[N+](=O)[O-] ⇌ CSc1ccc(C(=O)N(C2Cc3nnsc32)C(F)(F)F)cc1[N+](=O)[O-] + water, O", "delta_h_kj_per_mol": -89.1}
{"reaction": "CSc1ccc(C(=O)N(C2Cc3nnsc32)C(F)(F)F)cc1 + hydrogen peroxide, OO ⇌ CS(=O)c1ccc(C(=O)N(C2Cc3nnsc32)C(F)(F)F)cc1 + water, O", "delta_h_kj_per_mol": -205.4}
{"reaction": "CSc1ccc(C(=O)N(C2Cc3nnsc32)C(F)(F)F)cc1 + chlorine, ClCl ⇌ O=C(c1ccc(SCCl)cc1)N(C1Cc2nnsc21)C(F)(F)F + hydrogen chloride, Cl", "delta_h_kj_per_mol": -98.1}